Calculated tautomers (isolated molecules, 298.15 K, ±2 kJ/mol)

{"tautomer_a": "COC(=O)C1CC(C)C(=O)O1", "tautomer_b": "COC(O)=C1CC(C)C(=O)O1", "delta_h_a_to_b_kj_per_mol": 107, "delta_g_a_to_b_kj_per_mol": 105, "b_at_equilibrium": "<1"}
{"tautomer_a": "COC(=O)C1CC(C)C(=O)O1", "tautomer_b": "COC(=O)C1CC(C)=C(O)O1", "delta_h_a_to_b_kj_per_mol": 99, "delta_g_a_to_b_kj_per_mol": 96, "b_at_equilibrium": "<1"}
{"tautomer_a": "COC(=O)C1CC(C)C(=O)O1", "tautomer_b": "COC(O)=C1CC(C)=C(O)O1", "delta_h_a_to_b_kj_per_mol": 211, "delta_g_a_to_b_kj_per_mol": 206, "b_at_equilibrium": "<1"}
{"tautomer_a": "O=C(O)Cc1cccnc1Cc1ccccc1", "tautomer_b": "O=C(O)CC1=CC=CNC1=Cc1ccccc1", "delta_h_a_to_b_kj_per_mol": 72, "delta_g_a_to_b_kj_per_mol": 72, "b_at_equilibrium": "<1"}
{"tautomer_a": "O=C(O)Cc1cccnc1Cc1ccccc1", "tautomer_b": "OC(O)=CC1=CC=CNC1=Cc1ccccc1", "delta_h_a_to_b_kj_per_mol": 155, "delta_g_a_to_b_kj_per_mol": 156, "b_at_equilibrium": "<1"}
{"tautomer_a": "O=C(O)Cc1cccnc1Cc1ccccc1", "tautomer_b": "OC(O)=Cc1cccnc1Cc1ccccc1", "delta_h_a_to_b_kj_per_mol": 88, "delta_g_a_to_b_kj_per_mol": 87, "b_at_equilibrium": "<1"}
{"tautomer_a": "O=C(O)c1nccc(S)n1", "tautomer_b": "O=C(O)c1nccc(=S)[nH]1", "delta_h_a_to_b_kj_per_mol": -12, "delta_g_a_to_b_kj_per_mol": -10, "b_at_equilibrium": 98}
{"tautomer_a": "O=C(O)c1nccc(S)n1", "tautomer_b": "O=C(O)c1nc(=S)cc[nH]1", "delta_h_a_to_b_kj_per_mol": 17, "delta_g_a_to_b_kj_per_mol": 18, "b_at_equilibrium": "<1"}